Computed reaction energies (gas phase, 298.15 K, from a machine-learned potential, ±0.7 kcal/mol)

reaction: type; ΔH (kcal/mol); Gibbs energy of reaction (kcal/mol)
- CN(C)c1cc(Br)oc1CCl + hydrogen chloride (Cl) ⇌ Cc1oc(Br)cc1N(C)C + chlorine (ClCl): reverse of the chlorination of a saturated carbon; 27.1; 26.4